# Conformers (calculated, gas phase, atoms numbered as in the SMILES, hydrogens last, machine-learned potential, ±0.4 kJ/mol)

## COc1oc(N(N)CB(O)O)nc1S(N)(=O)=O

conformer: shape | energy above the lowest (kJ/mol)
1: C1-O2-C3-O4 116°; O4-C5-N6-N7 -165°; C5-N6-N7-H21 -75°; C5-N6-C8-B9 -70°; N6-C8-B9-O10 9° | 0.00
2: C1-O2-C3-O4 108°; O4-C5-N6-N7 29°; C5-N6-N7-H21 -75°; C5-N6-C8-B9 -68°; N6-C8-B9-O10 -127°; hydrogen bond O11-H···N12 1.95 Å | 0.85
3: C1-O2-C3-O4 117°; O4-C5-N6-N7 -166°; C5-N6-N7-H21 -77°; C5-N6-C8-B9 -70°; N6-C8-B9-O10 -172° | 8.46
4: C1-O2-C3-O4 180°; O4-C5-N6-N7 37°; C5-N6-N7-H21 -77°; C5-N6-C8-B9 -72°; N6-C8-B9-O10 -123°; hydrogen bond O11-H···N12 1.98 Å | 9.65
5: C1-O2-C3-O4 -115°; O4-C5-N6-N7 175°; C5-N6-N7-H21 -30°; C5-N6-C8-B9 69°; N6-C8-B9-O10 164° | 14.23

## CC(C)[C@H]1C=CCC[C@@H]1CO

1: C1-C2-C4-C5 68°; C8-C9-C10-O11 -65°; C9-C10-O11-H29 64° | 0.00
2: C1-C2-C4-C5 -60°; C8-C9-C10-O11 -66°; C9-C10-O11-H29 177° | 0.40
3: C1-C2-C4-C5 -71°; C8-C9-C10-O11 57°; C9-C10-O11-H29 -70° | 2.64
4: C1-C2-C4-C5 -66°; C8-C9-C10-O11 54°; C9-C10-O11-H29 180° | 3.07

## C=C[C@H](C1CC1)[S@@](C)=O

1: C1-C2-C3-C4 -121°; C2-C3-C4-C5 86°; C2-C3-S7-C8 -59° | 0.00
2: C1-C2-C3-C4 0°; C2-C3-C4-C5 145°; C2-C3-S7-C8 -166° | 3.58
3: C1-C2-C3-C4 -3°; C2-C3-C4-C5 161°; C2-C3-S7-C8 76° | 3.69
4: C1-C2-C3-C4 -149°; C2-C3-C4-C5 162°; C2-C3-S7-C8 68° | 5.91
5: C1-C2-C3-C4 -137°; C2-C3-C4-C5 24°; C2-C3-S7-C8 -177° | 9.69

## CN[C@H](O)Cc1ccnc(/C=N/O)n1

1: C1-N2-C3-O4 -63°; N2-C3-O4-H20 -178°; N2-C3-C5-C6 -171°; C3-C5-C6-C7 148°; N9-C10-C11-N12 179°; hydrogen bond O4-H···N14 1.99 Å | 0.00
2: C1-N2-C3-O4 56°; N2-C3-O4-H20 -90°; N2-C3-C5-C6 70°; C3-C5-C6-C7 -136°; N9-C10-C11-N12 174°; hydrogen bond O4-H···N14 1.95 Å | 8.19
3: C1-N2-C3-O4 58°; N2-C3-O4-H20 -174°; N2-C3-C5-C6 -167°; C3-C5-C6-C7 140°; N9-C10-C11-N12 0°; hydrogen bond O4-H···N14 2.00 Å | 10.20
4: C1-N2-C3-O4 -153°; N2-C3-O4-H20 -174°; N2-C3-C5-C6 -172°; C3-C5-C6-C7 142°; N9-C10-C11-N12 -179°; hydrogen bond O4-H···N14 2.01 Å | 11.51
5: C1-N2-C3-O4 75°; N2-C3-O4-H20 40°; N2-C3-C5-C6 -70°; C3-C5-C6-C7 -151°; N9-C10-C11-N12 180° | 11.94

## NC[C@]1(/C=N/O)CC[C@H](Cl)C1

1: H12-N1-C2-C3 -60°; N1-C2-C3-C4 -60°; C2-C3-C4-N5 126°; C4-N5-O6-H17 180° | 0.00
2: H12-N1-C2-C3 -65°; N1-C2-C3-C4 176°; C2-C3-C4-N5 126°; C4-N5-O6-H17 179° | 2.22
3: H12-N1-C2-C3 -58°; N1-C2-C3-C4 65°; C2-C3-C4-N5 8°; C4-N5-O6-H17 -179° | 2.23
4: H12-N1-C2-C3 58°; N1-C2-C3-C4 -65°; C2-C3-C4-N5 117°; C4-N5-O6-H17 180° | 2.28
5: H12-N1-C2-C3 58°; N1-C2-C3-C4 65°; C2-C3-C4-N5 -122°; C4-N5-O6-H17 180° | 2.97

## NC[C@]1(/C=N/O)CC[C@@H](Cl)C1

1: H12-N1-C2-C3 -168°; N1-C2-C3-C4 -68°; C2-C3-C4-N5 -4°; C4-N5-O6-H17 180° | 0.00
2: H12-N1-C2-C3 60°; N1-C2-C3-C4 -65°; C2-C3-C4-N5 -6°; C4-N5-O6-H17 179° | 4.20
3: H12-N1-C2-C3 -79°; N1-C2-C3-C4 178°; C2-C3-C4-N5 0°; C4-N5-O6-H17 180° | 4.80
4: H12-N1-C2-C3 168°; N1-C2-C3-C4 68°; C2-C3-C4-N5 5°; C4-N5-O6-H17 -179° | 5.23
5: H12-N1-C2-C3 61°; N1-C2-C3-C4 67°; C2-C3-C4-N5 -108°; C4-N5-O6-H17 178° | 8.27